## Acidities of ON=C(Br)CS, calculated (isolated molecules, 298.15 K, ±0.018 eV)

ion formed: atom; deprotonation enthalpy (eV)
- ON=C(Br)C[S-]: S; 14.838
- [O-]N=C(Br)CS: O; 14.926